# Reaction enthalpies from bond strengths (calculated, isolated molecules, 298.15 K, bond dissociation enthalpies in kcal/mol, ±0.6 kcal/mol)

NC(C(=O)NCCl)[N+](=O)[O-] + O → NC(O)C(=O)NCCl + O=[NH+][O-]: ΔH 6.7 kcal/mol
  broken: C-N in NC(C(=O)NCCl)[N+](=O)[O-] 44.1, O-H in O 118.6
  formed: C-O in NC(O)C(=O)NCCl 85.6, N-H in O=[NH+][O-] 70.4

NC(C(=O)NCOC(F)(F)F)C1CO1 + O → NC(O)C1CO1 + O=CNCOC(F)(F)F: ΔH 13.3 kcal/mol
  broken: C-C in NC(C(=O)NCOC(F)(F)F)C1CO1 80.2, O-H in O 118.6
  formed: C-O in NC(O)C1CO1 91.8, C-H in O=CNCOC(F)(F)F 93.7